Calculated vibrations (isolated molecules, harmonic)

C[C@@H]1CC[C@@H]1C#N, C6H9N:

Frequencies (harmonic, cm-1): 108, 146, 221, 230, 311, 399, 490, 592, 654, 756, 814, 899, 912, 945, 960, 998, 1070, 1126, 1138, 1172, 1218, 1246, 1268, 1277, 1285, 1355, 1378, 1424, 1488, 1502, 1504, 1508, 2285, 3038, 3061, 3068, 3083, 3104, 3113, 3120, 3131, 3150
Zero-point energy: 362 kJ/mol
Entropy at 298.15 K (vibrations below 60 cm^-1 counted as 60): 343.7 J/(mol K)
Rotational constants (GHz): 3.605, 2.614, 1.832

C[C@@H]1CC[C@H]1C#N, C6H9N:

Frequencies (harmonic, cm-1): 113, 145, 216, 234, 300, 403, 522, 526, 584, 772, 801, 907, 931, 953, 955, 1044, 1067, 1134, 1159, 1166, 1227, 1246, 1267, 1274, 1283, 1353, 1395, 1422, 1491, 1502, 1504, 1511, 2285, 3032, 3060, 3066, 3079, 3085, 3110, 3114, 3132, 3150
Zero-point energy: 362 kJ/mol
Entropy at 298.15 K (vibrations below 60 cm^-1 counted as 60): 345.2 J/(mol K)
Rotational constants (GHz): 4.204, 2.091, 1.520

COc1ccc([C@@H]2O[C@H]2C(N)=O)cc1, C10H11NO3:

Frequencies (harmonic, cm-1): 36, 53, 72, 95, 120, 176, 202, 234, 260, 304, 363, 378, 416, 427, 463, 493, 533, 568, 584, 618, 644, 714, 734, 787, 822, 839, 852, 889, 912, 938, 955, 984, 1030, 1082, 1100, 1107, 1128, 1141, 1182, 1193, 1213, 1220, 1265, 1288, 1318, 1338, 1348, 1398, 1445, 1476, 1482, 1507, 1517, 1560, 1608, 1633, 1668, 1778, 3023, 3092, 3135, 3161, 3173, 3176, 3190, 3209, 3223, 3594, 3734
Zero-point energy: 522 kJ/mol
Entropy at 298.15 K (vibrations below 60 cm^-1 counted as 60): 473.4 J/(mol K)
Rotational constants (GHz): 2.393, 0.266, 0.260

c1ccc(C[C@@H]2O[C@@H]2C2CCC2)cc1, C13H16O:

Frequencies (harmonic, cm-1): 17, 44, 67, 88, 116, 163, 188, 281, 333, 353, 376, 412, 419, 492, 535, 595, 629, 642, 711, 751, 784, 785, 818, 837, 858, 885, 916, 926, 936, 945, 963, 987, 994, 1005, 1019, 1028, 1050, 1063, 1084, 1106, 1115, 1160, 1173, 1199, 1206, 1210, 1214, 1232, 1244, 1255, 1258, 1273, 1285, 1298, 1327, 1331, 1341, 1361, 1424, 1484, 1487, 1492, 1498, 1509, 1524, 1533, 1632, 1654, 3050, 3054, 3058, 3067, 3081, 3097, 3108, 3118, 3124, 3124, 3135, 3168, 3172, 3186, 3195, 3208
Zero-point energy: 681 kJ/mol
Entropy at 298.15 K (vibrations below 60 cm^-1 counted as 60): 465.9 J/(mol K)
Rotational constants (GHz): 1.185, 0.425, 0.338

c1ccc(C[C@@H]2O[C@H]2C2CCC2)cc1, C13H16O:

Frequencies (harmonic, cm-1): 20, 48, 50, 94, 117, 154, 208, 242, 274, 312, 388, 410, 458, 524, 569, 594, 628, 674, 712, 748, 763, 789, 796, 830, 862, 904, 918, 930, 938, 947, 960, 988, 990, 1006, 1017, 1021, 1051, 1088, 1095, 1108, 1133, 1146, 1157, 1173, 1200, 1208, 1228, 1235, 1250, 1257, 1264, 1272, 1278, 1290, 1313, 1339, 1366, 1378, 1391, 1471, 1482, 1489, 1490, 1509, 1518, 1533, 1632, 1654, 3038, 3052, 3064, 3065, 3069, 3087, 3105, 3118, 3121, 3125, 3137, 3169, 3180, 3189, 3197, 3206
Zero-point energy: 681 kJ/mol
Entropy at 298.15 K (vibrations below 60 cm^-1 counted as 60): 468.3 J/(mol K)
Rotational constants (GHz): 2.036, 0.278, 0.272

COC(=O)[C@@]1(Cl)Cc2nc(C)c(Br)nc2S1, C9H8BrClN2O2S:

Frequencies (harmonic, cm-1): 33, 45, 62, 83, 115, 137, 148, 149, 168, 209, 218, 247, 252, 266, 329, 336, 363, 374, 419, 437, 449, 525, 605, 624, 647, 664, 703, 739, 764, 786, 818, 951, 990, 1008, 1021, 1036, 1061, 1124, 1146, 1185, 1186, 1202, 1224, 1283, 1298, 1331, 1375, 1405, 1443, 1463, 1481, 1488, 1491, 1498, 1506, 1567, 1584, 1801, 3049, 3058, 3071, 3115, 3144, 3156, 3160, 3192
Zero-point energy: 430 kJ/mol
Entropy at 298.15 K (vibrations below 60 cm^-1 counted as 60): 540.0 J/(mol K)
Rotational constants (GHz): 0.919, 0.148, 0.139